# Heats of reaction, calculated (isolated molecules, 298.15 K, machine-learned potential, ±0.03 eV)

| reaction | type | heat of reaction (eV) |
| --- | --- | --- |
| c1ccc(Cc2cnccc2C2CC2)cc1 + C (methane) = Cc1ccccc1 (toluene) + Cc1cnccc1C1CC1 | exchange of groups with methane | 0.145 |
| c1ccc(Cc2cnccc2C2CC2)cc1 + [H][H] (hydrogen) = CCCc1ccncc1Cc1ccccc1 | opening of the three-membered ring with hydrogen | -1.550 |
| c1ccc(Cc2cnccc2C2CC2)cc1 + ClCl (chlorine) = Clc1cc(C2CC2)c(Cc2ccccc2)cn1 + Cl (hydrogen chloride) | chlorination of the aromatic ring | -1.353 |
| c1ccc(Cc2cnccc2C2CC2)cc1 + ClCl (chlorine) = ClC(c1ccccc1)c1cnccc1C1CC1 + Cl (hydrogen chloride) | chlorination of a saturated carbon | -1.175 |
| c1ccc(Cc2cnccc2C2CC2)cc1 + O[N+](=O)[O-] (nitric acid) = O=[N+]([O-])c1cccc(Cc2cnccc2C2CC2)c1 + O (water) | nitration of the aromatic ring with nitric acid | -1.334 |
| c1ccc(Cc2cnccc2C2CC2)cc1 + [H][H] (hydrogen) = CC(C)c1ccncc1Cc1ccccc1 | opening of the three-membered ring with hydrogen | -1.591 |
| c1ccc(Cc2cnccc2C2CC2)cc1 + ClCl (chlorine) = Clc1ccc(Cc2cnccc2C2CC2)cc1 + Cl (hydrogen chloride) | chlorination of the aromatic ring | -1.273 |
| c1ccc(Cc2cnccc2C2CC2)cc1 + O[N+](=O)[O-] (nitric acid) = O=[N+]([O-])c1cncc(Cc2ccccc2)c1C1CC1 + O (water) | nitration of the aromatic ring with nitric acid | -1.118 |
| Brc1c[nH]c(Br)n1 + ClCl (chlorine) = Clc1[nH]c(Br)nc1Br + Cl (hydrogen chloride) | chlorination of the aromatic ring | -1.080 |
| Brc1c[nH]c(Br)n1 + O[N+](=O)[O-] (nitric acid) = O=[N+]([O-])c1[nH]c(Br)nc1Br + O (water) | nitration of the aromatic ring with nitric acid | -1.059 |
| Brc1c[nH]c(Br)n1 + Cl (hydrogen chloride) = Clc1nc(Br)c[nH]1 + Br (hydrogen bromide) | exchange of bromine for chlorine | 0.034 |
| Brc1c[nH]c(Br)n1 + Cl (hydrogen chloride) = Clc1c[nH]c(Br)n1 + Br (hydrogen bromide) | exchange of bromine for chlorine | 0.040 |
| Brc1c[nH]c(C2CC2)n1 + ClCl (chlorine) = ClC1CC1c1nc(Br)c[nH]1 + Cl (hydrogen chloride) | chlorination of a saturated carbon | -1.215 |
| Brc1c[nH]c(C2CC2)n1 + ClCl (chlorine) = Clc1[nH]c(C2CC2)nc1Br + Cl (hydrogen chloride) | chlorination of the aromatic ring | -1.037 |
| Brc1c[nH]c(C2CC2)n1 + [H][H] (hydrogen) = CC(C)c1nc(Br)c[nH]1 | opening of the three-membered ring with hydrogen | -1.578 |
| Brc1c[nH]c(C2CC2)n1 + [H][H] (hydrogen) = CCCc1nc(Br)c[nH]1 | opening of the three-membered ring with hydrogen | -1.533 |
| Brc1c[nH]c(C2CC2)n1 + O[N+](=O)[O-] (nitric acid) = O=[N+]([O-])c1[nH]c(C2CC2)nc1Br + O (water) | nitration of the aromatic ring with nitric acid | -1.169 |
| Brc1c[nH]c(C2CC2)n1 + ClCl (chlorine) = ClC1(c2nc(Br)c[nH]2)CC1 + Cl (hydrogen chloride) | chlorination of a saturated carbon | -1.263 |
| Brc1c[nH]c(C2CC2)n1 + Cl (hydrogen chloride) = Clc1c[nH]c(C2CC2)n1 + Br (hydrogen bromide) | exchange of bromine for chlorine | 0.040 |
| Brc1c[nH]c(Cc2ccccc2)n1 + ClCl (chlorine) = Clc1ccc(Cc2nc(Br)c[nH]2)cc1 + Cl (hydrogen chloride) | chlorination of the aromatic ring | -1.254 |
| Brc1c[nH]c(Cc2ccccc2)n1 + O[N+](=O)[O-] (nitric acid) = O=[N+]([O-])c1ccccc1Cc1nc(Br)c[nH]1 + O (water) | nitration of the aromatic ring with nitric acid | -1.319 |
| Brc1c[nH]c(Cc2ccccc2)n1 + ClCl (chlorine) = Clc1cccc(Cc2nc(Br)c[nH]2)c1 + Cl (hydrogen chloride) | chlorination of the aromatic ring | -1.259 |
| Brc1c[nH]c(Cc2ccccc2)n1 + O[N+](=O)[O-] (nitric acid) = O=[N+]([O-])c1ccc(Cc2nc(Br)c[nH]2)cc1 + O (water) | nitration of the aromatic ring with nitric acid | -1.284 |
| Brc1c[nH]c(Cc2ccccc2)n1 + Cl (hydrogen chloride) = Clc1c[nH]c(Cc2ccccc2)n1 + Br (hydrogen bromide) | exchange of bromine for chlorine | 0.040 |
| Brc1c[nH]c(Cc2ccccc2)n1 + C (methane) = Cc1ccccc1 (toluene) + Cc1nc(Br)c[nH]1 | exchange of groups with methane | 0.147 |
| Brc1c[nH]c(Cc2ccccc2)n1 + ClCl (chlorine) = ClC(c1ccccc1)c1nc(Br)c[nH]1 + Cl (hydrogen chloride) | chlorination of a saturated carbon | -1.157 |